Acidities, computed (isolated molecules, 298.15 K, ±1.9 kJ/mol)

C#CCCCCC:

| ion formed | atom | deprotonation enthalpy (kJ/mol) |
| --- | --- | --- |
| [C-]#CCCCCC | C | 1592.0 |

C=CCC#CC[N+](=O)[O-]:

| ion formed | atom | deprotonation enthalpy (kJ/mol) |
| --- | --- | --- |
| C=CCC#C[CH-][N+](=O)[O-] | C | 1425.5 |

CSCC(=O)OCCN:

| ion formed | atom | deprotonation enthalpy (kJ/mol) |
| --- | --- | --- |
| CS[CH-]C(=O)OCCN | C | 1494.8 |
| CSCC(=O)OCC[NH-] | N | 1611.5 |

C=CCC(C)(O)O:

| ion formed | atom | deprotonation enthalpy (kJ/mol) |
| --- | --- | --- |
| C=CCC(C)([O-])O | O | 1515.0 |

C=COC(=O)CC#CC:

| ion formed | atom | deprotonation enthalpy (kJ/mol) |
| --- | --- | --- |
| C=COC(=O)[CH-]C#CC | C | 1457.5 |

O=CC1CCN(S)C1:

| ion formed | atom | deprotonation enthalpy (kJ/mol) |
| --- | --- | --- |
| O=CC1CCN([S-])C1 | S | 1446.2 |
| O=C[C-]1CCN(S)C1 | C | 1495.1 |

CC(=O)NC=CC=N:

| ion formed | atom | deprotonation enthalpy (kJ/mol) |
| --- | --- | --- |
| CC(=O)[N-]C=CC=N | N | 1445.0 |
| [CH2-]C(=O)NC=CC=N | C | 1516.0 |

NC1CCN(O)C1:

| ion formed | atom | deprotonation enthalpy (kJ/mol) |
| --- | --- | --- |
| NC1CCN([O-])C1 | O | 1553.1 |
| [NH-]C1CCN(O)C1 | N | 1579.6 |

C#CCC(=O)CN(C)C:

| ion formed | atom | deprotonation enthalpy (kJ/mol) |
| --- | --- | --- |
| C#C[CH-]C(=O)CN(C)C | C | 1463.5 |
| C#CCC(=O)[CH-]N(C)C | C | 1506.5 |
| [C-]#CCC(=O)CN(C)C | C | 1557.7 |